Distorted molecules, calculated positions (Å) and forces (eV/Å, ±0.009). Atoms in the order of the SMILES, hydrogens last

C=C/C=C/CO[C@@H](C=C)[S@@](C)=O:

Energy above the relaxed shape: 2.853 eV

Positions:
C1 -0.401 0.378 4.606
C2 -0.045 0.855 3.525
C3 0.407 0.186 2.421
C4 0.900 0.860 1.292
C5 1.438 0.110 0.069
O6 0.783 0.291 -1.108
C7 -0.565 0.006 -0.919
C8 -1.375 0.618 -2.027
C9 -1.061 1.639 -2.724
S10 -0.739 -2.010 -1.553
C11 0.223 -1.715 -3.080
O12 0.186 -2.706 -0.544
H13 -0.417 -0.793 4.796
H14 -0.852 0.800 5.519
H15 0.004 1.948 3.489
H16 0.609 -0.895 2.570
H17 1.012 1.901 1.328
H18 1.491 -0.861 0.430
H19 2.510 0.394 -0.114
H20 -0.996 -0.202 0.054
H21 -2.455 0.296 -2.015
H22 -0.052 1.948 -2.745
H23 -1.829 2.261 -3.319
H24 -0.335 -1.172 -3.788
H25 1.277 -1.341 -2.684
H26 0.382 -2.803 -3.434

Forces:
C1 -3.128 -6.676 8.109
C2 1.314 5.827 -3.189
C3 3.002 -0.854 -4.217
C4 -0.506 -2.661 1.206
C5 3.218 1.813 2.937
O6 -2.406 0.378 0.044
C7 -0.196 -2.340 -4.424
C8 -3.295 -2.426 4.029
C9 -0.549 3.675 -3.141
S10 1.415 0.688 1.609
C11 2.796 -2.938 2.119
O12 -1.011 0.494 -1.533
H13 0.171 2.211 -0.813
H14 0.645 0.660 -0.893
H15 -0.268 -0.088 -0.379
H16 -0.635 0.483 -0.692
H17 -0.389 1.487 -0.044
H18 -0.189 -2.319 -0.142
H19 -0.936 0.056 0.137
H20 0.305 0.773 0.089
H21 1.159 0.182 0.045
H22 0.886 0.707 0.047
H23 1.421 -1.460 0.761
H24 -0.310 0.934 -0.717
H25 -2.324 -0.329 -1.238
H26 -0.191 1.722 0.287

Bond to hydrogen, length, relaxed length, force on H away from its neighbour:
C1–H13 1.186 1.082 -2.315
C1–H14 1.102 1.079 -0.751
C2–H15 1.095 1.084 -0.087
C3–H16 1.110 1.086 -0.679
C4–H17 1.048 1.085 1.434
C5–H18 1.037 1.089 2.112
C5–H19 1.124 1.089 -0.901
C7–H20 1.084 1.096 -0.190
C8–H21 1.127 1.083 -1.162
C9–H22 1.055 1.081 1.053
C9–H23 1.154 1.079 -2.126
C11–H24 1.052 1.088 1.129
C11–H25 1.186 1.087 -2.582
C11–H26 1.155 1.086 -1.736

N#C/C=C/c1cccc(-c2ccc(C#N)cc2)c1:

Energy above the relaxed shape: 1.393 eV

Positions:
N1 2.587 3.980 -4.962
C2 2.515 3.571 -3.880
C3 2.444 3.078 -2.543
C4 1.468 2.240 -2.158
C5 1.305 1.676 -0.817
C6 2.024 2.136 0.290
C7 1.827 1.560 1.535
C8 0.913 0.523 1.696
C9 0.177 0.054 0.606
C10 -0.801 -1.042 0.769
C11 -1.593 -1.122 1.919
C12 -2.513 -2.146 2.079
C13 -2.653 -3.113 1.082
C14 -3.602 -4.176 1.244
N15 -4.368 -5.035 1.378
C16 -1.871 -3.046 -0.071
C17 -1.078 -2.023 -0.044
C18 0.383 0.644 -0.642
H19 3.222 3.408 -1.869
H20 0.737 1.933 -2.896
H21 2.726 2.952 0.187
H22 2.387 1.917 2.388
H23 0.783 0.067 2.668
H24 -1.505 -0.362 2.683
H25 -3.128 -2.198 2.966
H26 -1.978 -3.801 -0.836
H27 -0.334 -1.983 -1.105
H28 -0.196 0.308 -1.493

Forces:
N1 -0.002 -0.014 0.035
C2 0.000 0.022 -0.055
C3 0.013 -0.008 0.051
C4 -0.003 -0.003 -0.001
C5 -0.017 0.019 -0.030
C6 0.022 0.016 0.019
C7 -0.010 -0.002 0.002
C8 -0.064 -0.070 0.031
C9 0.058 -0.197 -0.331
C10 -0.485 2.540 4.016
C11 -0.045 0.631 0.845
C12 -0.066 -0.045 0.055
C13 -0.713 -0.658 0.314
C14 -0.077 0.003 0.147
N15 -0.001 -0.016 -0.028
C16 -3.551 -3.010 1.763
C17 6.778 0.726 -9.565
C18 -0.047 -0.033 -0.023
H19 -0.015 -0.001 -0.015
H20 -0.002 -0.007 -0.005
H21 -0.003 -0.012 0.001
H22 -0.007 -0.013 -0.010
H23 0.003 0.001 -0.006
H24 -0.080 -0.031 0.092
H25 0.022 0.001 -0.037
H26 0.274 0.266 -0.105
H27 -1.999 -0.074 2.831
H28 0.015 -0.028 0.012

Bond to hydrogen, length, relaxed length, force on H away from its neighbour:
C3–H19 1.081 1.081 -0.020
C4–H20 1.083 1.083 0.007
C6–H21 1.081 1.081 -0.011
C7–H22 1.081 1.081 -0.016
C8–H23 1.081 1.081 -0.006
C11–H24 1.081 1.081 0.037
C12–H25 1.081 1.081 -0.043
C16–H26 1.080 1.080 -0.139
C17–H27 1.296 1.080 -3.466
C18–H28 1.083 1.083 -0.009